Computed proton affinities (gas phase, 298.15 K, ±1.8 kJ/mol)

N#CC(Br)CO:

ion formed: atom; proton affinity (kJ/mol)
[NH+]#CC(Br)CO: N; 775.0
N#CC(Br)C[OH2+]: O; 726.0

N#CCC(Br)CCl:

[NH+]#CCC(Br)CCl: N; 784.1

N#CCCC(Br)C(F)F:

[NH+]#CCCC(Br)C(F)F: N; 785.1